Electron affinities of radicals (computed, gas phase, 298.15 K, ±2 kJ/mol)

radical	anion	electron affinity (kJ/mol)
[NH]CC1CC(Cc2ccccc2)C(=O)O1	[NH-]CC1CC(Cc2ccccc2)C(=O)O1	141
NCC1C[C](Cc2ccccc2)C(=O)O1	NCC1C[C-](Cc2ccccc2)C(=O)O1	183
[O]C(=O)C(CBr)c1ccco1	O=C([O-])C(CBr)c1ccco1	382
N[C](C(=O)O)C(=O)NCC(=O)O	N[C-](C(=O)O)C(=O)NCC(=O)O	260
NC(C(=O)O)C(=O)[N]CC(=O)O	NC(C(=O)O)C(=O)[N-]CC(=O)O	416
NC(C(=O)O)C(=O)N[CH]C(=O)O	NC(C(=O)O)C(=O)N[CH-]C(=O)O	228
NC(C(=O)O)C(=O)NCC([O])=O	NC(C(=O)O)C(=O)NCC(=O)[O-]	418
C=CC[N]S(=O)(=O)CC#N	C=CC[N-]S(=O)(=O)CC#N	350
C=CCNS(=O)(=O)[CH]C#N	C=CCNS(=O)(=O)[CH-]C#N	304
[CH2]C(=O)c1cccc(C#CC2CNCSC2C=O)c1	[CH2-]C(=O)c1cccc(C#CC2CNCSC2C=O)c1	219
CC(=O)c1cccc(C#CC2CNCS[C]2C=O)c1	CC(=O)c1cccc(C#CC2CNCS[C-]2C=O)c1	236
[O]C(=O)C1OC1CO	O=C([O-])C1OC1CO	391
O=C(O)[C]1OC1CO	O=C(O)[C-]1OC1CO	214